Proton affinities of CC(=O)Cc1cccnc1CO, computed (isolated molecules, 298.15 K, ±2 kJ/mol):

ion formed: atom, proton affinity (kJ/mol)
CC(=O)Cc1ccc[nH+]c1CO: N, 972.1
CC(=[OH+])Cc1cccnc1CO: O, 888.4